# Calculated bond dissociation enthalpy by substituent (gas phase, 298.15 K, ±2 kJ/mol)

substituent: molecule | product | bond dissociation enthalpy (kJ/mol)
acetyl: CC(=O)NC1CCC=C1C(C)=O | CC(=O)N[C]1CCC=C1C(C)=O + [H] | 328.1
methylsulfonyl: CC(=O)NC1CCC=C1S(C)(=O)=O | CC(=O)N[C]1CCC=C1S(C)(=O)=O + [H] | 337.3
H: CC(=O)NC1C=CCC1 | CC(=O)N[C]1C=CCC1 + [H] | 341.9
chloromethyl: CC(=O)NC1CCC=C1CCl | CC(=O)N[C]1CCC=C1CCl + [H] | 343.3
cyanomethyl: CC(=O)NC1CCC=C1CC#N | CC(=O)N[C]1CCC=C1CC#N + [H] | 349.9
amino: CC(=O)NC1CCC=C1N | CC(=O)N[C]1CCC=C1N + [H] | 350.0